Enthalpies of isomers (calculated, isolated molecules, 298.15 K)

**C13H16N4O5S (±1 kcal/mol)**

| isomer | ΔH relative to the lowest isomer listed (kcal/mol) |
| --- | --- |
| O=C(O/C=N\O)[C@@]1(OCc2cnnnc2)OC[C@@H]2CCCS[C@@H]21 | 0.0 |
| O=C(Oc1ccc([N+](=O)[O-])cc1SC/C=N\O)[C@@H]1CCNCN1 | 9.5 |

**C4H12P2S (±0.3 kcal/mol)**

| isomer | ΔH relative to the lowest isomer listed (kcal/mol) |
| --- | --- |
| CS[P@@H]CP(C)C | 0.0 |
| CSC[P@@H]P(C)C | 7.8 |

**C8H16O2S (±0.2 kcal/mol)**

| isomer | ΔH relative to the lowest isomer listed (kcal/mol) |
| --- | --- |
| CC[C@@H]1CC[C@H](S(C)(=O)=O)C1 | 0.0 |
| CC[C@@H]1CC[C@@H](S(C)(=O)=O)C1 | 0.0 |

**C6H12N2O (±0.4 kcal/mol)**

| isomer | ΔH relative to the lowest isomer listed (kcal/mol) |
| --- | --- |
| CC[C@@H]1N[C@@H]1NC(C)=O | 0.0 |
| C=C[C@@H](CN)OC(C)=N | 8.9 |
| CC(=O)[C@@H]1N[C@H]1N(C)C | 21.9 |
| C=C[C@@H](OC=N)N(C)C | 22.4 |
| COCC[C@@H](C)C=[N+]=[N-] | 40.9 |
| C=CC/C(=N\O)N(C)C | 45.7 |
| C[N+](C)([O-])CCCC#N | 49.4 |
| CN(C)[C@@H]1N[C@H]1[C@H]1CO1 | 53.3 |